Calculated proton affinities (isolated molecules, 298.15 K, from a machine-learned potential, ±0.02 eV)

CC(C)C(N)C(=O)NCBr

ion formed,atom,proton affinity (eV)
CC(C)C([NH3+])C(=O)NCBr,N,9.530
CC(C)C(N)C(=[OH+])NCBr,O,9.392

CC(C)C(N)C(=O)NCC#N

ion formed,atom,proton affinity (eV)
CC(C)C([NH3+])C(=O)NCC#N,N,9.473
CC(C)C(N)C(=[OH+])NCC#N,O,9.261

CC(C)C(N)C(=O)NCC(=O)O

ion formed,atom,proton affinity (eV)
CC(C)C([NH3+])C(=O)NCC(=O)O,N,9.764
CC(C)C(N)C(=[OH+])NCC(=O)O,O,9.585